Reaction enthalpies from bond strengths (calculated, isolated molecules, 298.15 K, bond dissociation enthalpies in kJ/mol, ±2 kJ/mol)

CC(C)(C)CCC=O + Cl -> CC(C)(C)Cl + CCC=O
Broken: C-C in CC(C)(C)CCC=O 359, Cl-H in Cl 431
Formed: C-Cl in CC(C)(C)Cl 357, C-H in CCC=O 425
ΔH = 790 - 782 = 8 kJ/mol

O=Cc1ccccc1Cl + CCl -> Cc1cccc(C=O)c1Cl + Cl
Broken: C-H in O=Cc1ccccc1Cl 480, C-Cl in CCl 350
Formed: C-C in Cc1cccc(C=O)c1Cl 443, H-Cl in Cl 431
ΔH = 830 - 874 = -44 kJ/mol